**Computed deprotonation enthalpies (gas phase, 298.15 K, from a machine-learned potential, ±0.02 eV)**

**C#Cn1nnnc1C(C)C**

ion formed: atom, deprotonation enthalpy (eV)
[C-]#Cn1nnnc1C(C)C: C, 15.279

**C=CC(NC=CC)c1cccs1**

C=CC([N-]C=CC)c1cccs1: N, 15.763

**CS(=O)(=O)c1nc(Br)cs1**

[CH2-]S(=O)(=O)c1nc(Br)cs1: C, 15.290

**CC(C)C(C)CC(=O)O**

CC(C)C(C)CC(=O)[O-]: O, 14.944
CC(C)C(C)[CH-]C(=O)O: C, 15.893

**C#CCS(=O)(=O)NCC(=O)O**

C#CCS(=O)(=O)NCC(=O)[O-]: O, 14.068
C#CCS(=O)(=O)[N-]CC(=O)O: N, 14.179
C#C[CH-]S(=O)(=O)NCC(=O)O: C, 14.656
C#CCS(=O)(=O)N[CH-]C(=O)O: C, 14.973
[C-]#CCS(=O)(=O)NCC(=O)O: C, 15.517